Calculated reaction energies (gas phase, 298.15 K, ±2 to 4 kJ/mol)

reaction	reaction enthalpy (kJ/mol)	Gibbs energy of reaction (kJ/mol)	log10 K
C#Cc1ccncc1C(C)=O + ClCl (chlorine) -> C#Cc1ccnc(Cl)c1C(C)=O + Cl (hydrogen chloride)	-119.3	-119.4	20.9
C#Cc1ccncc1C(C)=O + C#N (hydrogen cyanide) -> C#Cc1ccncc1C(C)(O)C#N	-36.1	11.9	-2.1
C#Cc1ccncc1C(C)=O + O[N+](=O)[O-] (nitric acid) -> C#Cc1cc([N+](=O)[O-])ncc1C(C)=O + O (water)	-112.8	-107.4	18.8
C#Cc1ccncc1C(C)=O + C (methane) -> C#Cc1ccncc1C=O + CC (ethane)	30.1	25.7	-4.5
C#Cc1ccncc1C(C)=O + ClCl (chlorine) -> C#Cc1c(Cl)cncc1C(C)=O + Cl (hydrogen chloride)	-113.0	-111.1	19.5
C#Cc1ccncc1C(C)=O + O[N+](=O)[O-] (nitric acid) -> C#Cc1ccnc([N+](=O)[O-])c1C(C)=O + O (water)	-106.6	-101.9	17.9
C#Cc1ccncc1C(C)=O + NO (hydroxylamine) -> C#Cc1ccncc1C(C)=NO + O (water)	-51.9	-45.9	8.0
C#Cc1ccncc1C(C)=O + [H][H] (hydrogen) -> C=Cc1ccncc1C(C)=O	-176.1	-138.4	24.2
CC(=O)OCNC(=O)c1cccc(N(C)C)c1 + ClCl (chlorine) -> CC(=O)OCNC(=O)c1ccc(Cl)c(N(C)C)c1 + Cl (hydrogen chloride)	-112.9	-107.9	18.9
CC(=O)OCNC(=O)c1cccc(N(C)C)c1 + O (water) -> CC(=O)O (acetic acid) + CN(C)c1cccc(C(=O)NCO)c1	9.7	2.4	-0.4
CC(=O)OCNC(=O)c1cccc(N(C)C)c1 + ClCl (chlorine) -> CC(=O)OC(Cl)NC(=O)c1cccc(N(C)C)c1 + Cl (hydrogen chloride)	-111.4	-109.5	19.2
CC(=O)OCNC(=O)c1cccc(N(C)C)c1 + O[N+](=O)[O-] (nitric acid) -> CC(=O)OCNC(=O)c1cc(N(C)C)cc([N+](=O)[O-])c1 + O (water)	-129.4	-123.2	21.6
CC(=O)OCNC(=O)c1cccc(N(C)C)c1 + ClCl (chlorine) -> CN(C)c1cccc(C(=O)NCOC(=O)CCl)c1 + Cl (hydrogen chloride)	-95.9	-90.9	15.9
CC(=O)OCNC(=O)c1cccc(N(C)C)c1 + C (methane) -> CC(=O)OCNC=O + Cc1cccc(N(C)C)c1	41.5	26.1	-4.6
CC(=O)OCNC(=O)c1cccc(N(C)C)c1 + ClCl (chlorine) -> CC(=O)OCNC(=O)c1cc(N(C)C)ccc1Cl + Cl (hydrogen chloride)	-109.5	-107.2	18.8
CC(=O)OCNC(=O)c1cccc(N(C)C)c1 + O[N+](=O)[O-] (nitric acid) -> CC(=O)OCNC(=O)c1cccc(N(C)C)c1[N+](=O)[O-] + O (water)	-85.2	-76.8	13.5
C=CC(N)C(=O)NCCC + ClCl (chlorine) -> C=CC(N)(Cl)C(=O)NCCC + Cl (hydrogen chloride)	-127.0	-124.5	21.8
C=CC(N)C(=O)NCCC + Br (hydrogen bromide) -> CCCNC(=O)C(N)CCBr	-73.8	-29.0	5.1
C=CC(N)C(=O)NCCC + Cl (hydrogen chloride) -> CCCNC(=O)C(N)CCCl	-63.5	-18.7	3.3
C=CC(N)C(=O)NCCC + ClCl (chlorine) -> C=CC(N)C(=O)NC(Cl)CC + Cl (hydrogen chloride)	-133.7	-131.2	23.0
C=CC(N)C(=O)NCCC + Cl (hydrogen chloride) -> CCCNC(=O)C(N)C(C)Cl	-82.6	-35.7	6.3
C=CC(N)C(=O)NCCC + C=CC=C (1,3-butadiene) -> CCCNC(=O)C(N)C1CC=CCC1	-165.3	-103.3	18.1
C=CC(N)C(=O)NCCC + C (methane) -> C=CC (propene) + CCCNC(=O)CN	18.7	7.4	-1.3
C=CC(N)C(=O)NCCC + O (water) -> CCCNC(=O)C(N)CCO	-51.3	-1.6	0.3
CC(=O)OC1CCCCC1C(C)(C)C + C (methane) -> CC (ethane) + CC(=O)OC1CCCCC1C(C)C	11.8	3.6	-0.6
CC(=O)OC1CCCCC1C(C)(C)C + ClCl (chlorine) -> CC(=O)OC1C(Cl)CCCC1C(C)(C)C + Cl (hydrogen chloride)	-129.1	-126.3	22.1
CC(=O)OC1CCCCC1C(C)(C)C + ClCl (chlorine) -> CC(=O)OC1CCCCC1(Cl)C(C)(C)C + Cl (hydrogen chloride)	-123.7	-118.7	20.8
CC(=O)OC1CCCCC1C(C)(C)C + O (water) -> CC(=O)O (acetic acid) + CC(C)(C)C1CCCCC1O	19.9	13.7	-2.4
CC(=O)OC1CCCCC1C(C)(C)C + C (methane) -> CC (ethane) + CC(C)(C)C1CCCCC1OC=O	42.2	41.2	-7.2
CP(C)CCC(N)Br + ClCl (chlorine) -> CP(C)CC(Cl)C(N)Br + Cl (hydrogen chloride)	-123.6	-119.3	20.9
CP(C)CCC(N)Br + C (methane) -> CCC(N)Br + CP(C)C	7.0	-0.9	0.2
CP(C)CCC(N)Br + C (methane) -> CCCP(C)C + NCBr	28.6	16.3	-2.9
CP(C)CCC(N)Br + Cl (hydrogen chloride) -> CP(C)CCC(N)Cl + Br (hydrogen bromide)	8.6	8.1	-1.4
CP(C)CCC(N)Br + N (ammonia) -> CP(C)CCC(N)N + Br (hydrogen bromide)	28.8	28.8	-5.1
CP(C)CCC(N)Br -> CP(C)CC=CN + Br (hydrogen bromide)	71.2	25.6	-4.5
CP(C)CCC(N)Br + ClCl (chlorine) -> CP(CCl)CCC(N)Br + Cl (hydrogen chloride)	-111.6	-109.4	19.2
CS(=O)(=O)N1CCC(S)CC1 + ClCl (chlorine) -> CS(=O)(=O)N1CCC(S)C(Cl)C1 + Cl (hydrogen chloride)	-119.7	-116.4	20.4
CS(=O)(=O)N1CCC(S)CC1 + ClCl (chlorine) -> O=S(=O)(CCl)N1CCC(S)CC1 + Cl (hydrogen chloride)	-97.7	-94.8	16.6
O=CCN=CCCl + ClCl (chlorine) -> O=CC(Cl)N=CCCl + Cl (hydrogen chloride)	-124.2	-120.7	21.1
O=CCN=CCCl + [H][H] (hydrogen) -> O=CCNCCCl	-98.3	-58.7	10.3
O=CCN=CCCl + ClCl (chlorine) -> O=CCN=CC(Cl)Cl + Cl (hydrogen chloride)	-108.7	-106.3	18.6
O=CCN=CCCl + CO (methanol) -> COC(O)CN=CCCl	-63.8	-8.0	1.4
O=CCN=CCCl + O (water) -> O=CCN=CCO + Cl (hydrogen chloride)	11.5	14.9	-2.6
O=CCN=CCCl + C#N (hydrogen cyanide) -> N#CC(O)CN=CCCl	-69.2	-20.5	3.6
O=CCN=CCCl + [H][H] (hydrogen) -> OCCN=CCCl	-84.6	-45.8	8.0
O=CCN=CCCl + C (methane) -> CC=O (acetaldehyde) + CN=CCCl	5.8	-2.1	0.4
CCC(N)C(=O)OCC(=O)OC + O (water) -> CCC(N)C(=O)OCC(=O)O + CO (methanol)	27.2	21.7	-3.8
CCC(N)C(=O)OCC(=O)OC + C (methane) -> CCC(C)N + COC(=O)COC=O	42.2	31.9	-5.6
CCC(N)C(=O)OCC(=O)OC + ClCl (chlorine) -> CCC(N)C(=O)OCC(=O)OCCl + Cl (hydrogen chloride)	-116.3	-113.8	19.9
CCC(N)C(=O)OCC(=O)OC + ClCl (chlorine) -> CCC(N)C(=O)OC(Cl)C(=O)OC + Cl (hydrogen chloride)	-102.8	-101.7	17.8
CCC(N)C(=O)OCC(=O)OC + C (methane) -> CC (ethane) + COC(=O)COC(=O)C(C)N	11.6	6.3	-1.1
CCC(N)C(=O)OCC(=O)OC + O (water) -> CCC(N)C(=O)O + COC(=O)CO	8.6	-1.7	0.3